# Proton affinities (computed, isolated molecules, 298.15 K, ±2 kJ/mol)

## CCCC(=NO)B(O)O

| ion formed | atom | proton affinity (kJ/mol) |
| --- | --- | --- |
| CCCC(=[NH+]O)B(O)O | N | 885 |
| CCCC(=N[OH2+])B(O)O | O | 795 |
| CCCC(=NO)B(O)[OH2+] | O | 759 |

## CN(C)CC(Cl)=NO

| ion formed | atom | proton affinity (kJ/mol) |
| --- | --- | --- |
| C[NH+](C)CC(Cl)=NO | N | 943 |
| CN(C)CC(Cl)=[NH+]O | N | 870 |

## COC(=O)CC=NO

| ion formed | atom | proton affinity (kJ/mol) |
| --- | --- | --- |
| COC(=O)CC=[NH+]O | N | 878 |
| COC(=[OH+])CC=NO | O | 867 |

## COC(CN(C)C)=NO

| ion formed | atom | proton affinity (kJ/mol) |
| --- | --- | --- |
| COC(C[NH+](C)C)=NO | N | 974 |
| COC(CN(C)C)=[NH+]O | N | 931 |

## COCC(C)=NO

| ion formed | atom | proton affinity (kJ/mol) |
| --- | --- | --- |
| COCC(C)=[NH+]O | N | 899 |
| C[OH+]CC(C)=NO | O | 843 |

## COCC(CCF)=NO

| ion formed | atom | proton affinity (kJ/mol) |
| --- | --- | --- |
| COCC(CCF)=[NH+]O | N | 901 |
| C[OH+]CC(CCF)=NO | O | 847 |

## COCCC(=NO)SC

| ion formed | atom | proton affinity (kJ/mol) |
| --- | --- | --- |
| COCCC(=[NH+]O)SC | N | 920 |
| C[OH+]CCC(=NO)SC | O | 876 |
| COCCC(=NO)[SH+]C | S | 852 |

## CSCC(Br)=NO

| ion formed | atom | proton affinity (kJ/mol) |
| --- | --- | --- |
| CSCC(Br)=[NH+]O | N | 842 |
| C[SH+]CC(Br)=NO | S | 828 |
| CSCC(Br)=N[OH2+] | O | 736 |